# Bond lengths and angles (calculated, isolated molecules, atoms numbered as in the SMILES, hydrogens last)

## C=CC[C@H]1NC(=O)[C@H]1c1cccs1

bond	length (Å)
C1=C2	1.333
C2-C3	1.497
C3-C4	1.518
C4-N5	1.464
N5-C6	1.365
C6=O7	1.202
C6-C8	1.546
C8-C9	1.486
C9:C10	1.368
C10:C11	1.423
C11:C12	1.364
C12:S13	1.713
C8-C4	1.567
S13:C9	1.723

angle	value (degrees)
C1-C2-C3	124.1
C2-C3-C4	110.8
C3-C4-N5	114.1
C3-C4-C8	117.2
N5-C4-C8	87.0
C4-N5-C6	96.1
N5-C6-O7	133.2
N5-C6-C8	91.4
O7-C6-C8	135.4
C6-C8-C9	116.0
C6-C8-C4	85.1
C9-C8-C4	119.1
C8-C9-C10	128.2
C8-C9-S13	120.9

## CCC/C=C/C(C)=O

bond	length (Å)
C1-C2	1.521
C2-C3	1.529
C3-C4	1.493
C4=C5	1.338
C5-C6	1.478
C6-C7	1.509
C6=O8	1.217

angle	value (degrees)
C1-C2-C3	111.9
C2-C3-C4	112.4
C3-C4-C5	124.5
C4-C5-C6	124.5
C5-C6-C7	119.2
C5-C6-O8	119.8
C7-C6-O8	121.0

## O=CC=C=CCF

bond	length (Å)
O1=C2	1.208
C2-C3	1.476
C3=C4	1.313
C4=C5	1.305
C5-C6	1.496
C6-F7	1.387

angle	value (degrees)
O1-C2-C3	123.0
C2-C3-C4	120.2
C3-C4-C5	177.9
C4-C5-C6	122.4
C5-C6-F7	109.4